## Conformers (calculated, isolated molecules, atoms numbered as in the SMILES, hydrogens last, ±0.1 kcal/mol)

### CC[C@H](O)[C@@H](O)Cc1ccc(OC)cc1

| conformer | shape | energy above the lowest (kcal/mol) |
| --- | --- | --- |
| 1 | C1-C2-C3-O4 66°; C2-C3-O4-H22 -171°; C2-C3-C5-O6 178°; C3-C5-O6-H24 -179°; C3-C5-C7-C8 -176°; hydrogen bond O4-H···O6 2.18 Å | 0.00 |
| 2 | C1-C2-C3-O4 -60°; C2-C3-O4-H22 167°; C2-C3-C5-O6 76°; C3-C5-O6-H24 31°; C3-C5-C7-C8 -56°; hydrogen bond O6-H···O4 2.07 Å | 0.14 |
| 3 | C1-C2-C3-O4 -174°; C2-C3-O4-H22 -73°; C2-C3-C5-O6 64°; C3-C5-O6-H24 168°; C3-C5-C7-C8 -176° | 0.24 |
| 4 | C1-C2-C3-O4 -62°; C2-C3-O4-H22 76°; C2-C3-C5-O6 175°; C3-C5-O6-H24 -43°; C3-C5-C7-C8 -49°; hydrogen bond O6-H···O4 2.12 Å | 0.93 |
| 5 | C1-C2-C3-O4 -62°; C2-C3-O4-H22 -51°; C2-C3-C5-O6 175°; C3-C5-O6-H24 -36°; C3-C5-C7-C8 -48°; hydrogen bond O6-H···O4 2.13 Å | 1.30 |

### CC[C@H](O)[C@H](O)Cc1ccc([N+](=O)[O-])cc1

| conformer | shape | energy above the lowest (kcal/mol) |
| --- | --- | --- |
| 1 | C1-C2-C3-O4 -67°; C2-C3-O4-H23 -177°; C2-C3-C5-O6 179°; C3-C5-O6-H25 -177°; C3-C5-C7-C8 174° | 0.00 |
| 2 | C1-C2-C3-O4 -59°; C2-C3-O4-H23 56°; C2-C3-C5-O6 63°; C3-C5-O6-H25 48°; C3-C5-C7-C8 -59°; hydrogen bond O6-H···O4 2.21 Å | 1.13 |
| 3 | C1-C2-C3-O4 -66°; C2-C3-O4-H23 -172°; C2-C3-C5-O6 179°; C3-C5-O6-H25 76°; C3-C5-C7-C8 -176°; hydrogen bond O4-H···O6 2.28 Å | 1.21 |
| 4 | C1-C2-C3-O4 -67°; C2-C3-O4-H23 73°; C2-C3-C5-O6 -177°; C3-C5-O6-H25 -45°; C3-C5-C7-C8 -177°; hydrogen bond O6-H···O4 2.20 Å | 1.64 |
| 5 | C1-C2-C3-O4 178°; C2-C3-O4-H23 68°; C2-C3-C5-O6 -180°; C3-C5-O6-H25 -44°; C3-C5-C7-C8 -177°; hydrogen bond O6-H···O4 2.16 Å | 1.80 |

### CC[C@H](O)[C@H](O)Cc1ccco1

| conformer | shape | energy above the lowest (kcal/mol) |
| --- | --- | --- |
| 1 | C1-C2-C3-O4 -67°; C2-C3-O4-H19 -176°; C2-C3-C5-O6 -179°; C3-C5-O6-H21 -165°; C3-C5-C7-C8 -178° | 0.00 |
| 2 | C1-C2-C3-O4 -175°; C2-C3-O4-H19 -50°; C2-C3-C5-O6 177°; C3-C5-O6-H21 -41°; C3-C5-C7-C8 64°; hydrogen bond O6-H···O4 2.17 Å | 0.94 |
| 3 | C1-C2-C3-O4 -58°; C2-C3-O4-H19 -78°; C2-C3-C5-O6 63°; C3-C5-O6-H21 178°; C3-C5-C7-C8 -176°; hydrogen bond O4-H···O6 2.25 Å | 1.23 |
| 4 | C1-C2-C3-O4 -65°; C2-C3-O4-H19 54°; C2-C3-C5-O6 -59°; C3-C5-O6-H21 -83°; C3-C5-C7-C8 57° | 1.52 |
| 5 | C1-C2-C3-O4 -61°; C2-C3-O4-H19 53°; C2-C3-C5-O6 62°; C3-C5-O6-H21 48°; C3-C5-C7-C8 -59°; hydrogen bond O6-H···O4 2.22 Å | 1.54 |

### CC[C@H](O)[C@H](O)OC(F)(F)F

| conformer | shape | energy above the lowest (kcal/mol) |
| --- | --- | --- |
| 1 | C1-C2-C3-O4 -64°; C2-C3-O4-H18 -55°; C2-C3-C5-O6 180°; C3-C5-O6-H20 -39°; C3-C5-O7-C8 -150°; hydrogen bond O6-H···O4 2.21 Å | 0.00 |
| 2 | C1-C2-C3-O4 61°; C2-C3-O4-H18 177°; C2-C3-C5-O6 -60°; C3-C5-O6-H20 174°; C3-C5-O7-C8 -151° | 1.30 |
| 3 | C1-C2-C3-O4 -60°; C2-C3-O4-H18 -65°; C2-C3-C5-O6 61°; C3-C5-O6-H20 166°; C3-C5-O7-C8 -151° | 1.40 |
| 4 | C1-C2-C3-O4 -64°; C2-C3-O4-H18 -173°; C2-C3-C5-O6 177°; C3-C5-O6-H20 178°; C3-C5-O7-C8 -151° | 1.75 |
| 5 | C1-C2-C3-O4 179°; C2-C3-O4-H18 59°; C2-C3-C5-O6 172°; C3-C5-O6-H20 -42°; C3-C5-O7-C8 -154°; hydrogen bond O6-H···O4 2.09 Å | 1.99 |